Computed electron affinities of radicals (isolated molecules, 298.15 K, ±0.4 kcal/mol)

| radical | anion | electron affinity (kcal/mol) |
| --- | --- | --- |
| [NH]CCN | [NH-]CCN | 20.9 |
| [NH]Cc1ccncc1 | [NH-]Cc1ccncc1 | 29.3 |
| [C]#CCN(C)N=O | [C-]#CCN(C)N=O | 81.9 |